Calculated conformers (isolated molecules, atoms numbered as in the SMILES, hydrogens last, machine-learned potential, ±0.1 kcal/mol)

CO/C(COc1ccccc1)=N\CC(F)F

conformer  shape                                                                                       relative energy (kcal/mol)
1          C1-O2-C3-C4 -3°; O2-C3-C4-O5 53°; C3-C4-O5-C6 68°; C4-O5-C6-C7 -177°; C3-N12-C13-C14 -169°  0.00
2          C1-O2-C3-C4 2°; O2-C3-C4-O5 62°; C3-C4-O5-C6 -175°; C4-O5-C6-C7 -4°; C3-N12-C13-C14 171°    0.92
3          C1-O2-C3-C4 0°; O2-C3-C4-O5 64°; C3-C4-O5-C6 -179°; C4-O5-C6-C7 179°; C3-N12-C13-C14 -170°  1.22

CO/C(COc1ccccc1)=N/CC1CC1

conformer  shape                                                                                          relative energy (kcal/mol)
1          C1-O2-C3-C4 178°; O2-C3-C4-O5 131°; C3-C4-O5-C6 -67°; C4-O5-C6-C7 176°; C3-N12-C13-C14 121°    0.00
2          C1-O2-C3-C4 -178°; O2-C3-C4-O5 -126°; C3-C4-O5-C6 75°; C4-O5-C6-C7 174°; C3-N12-C13-C14 -126°  0.12
3          C1-O2-C3-C4 -178°; O2-C3-C4-O5 -137°; C3-C4-O5-C6 64°; C4-O5-C6-C7 -174°; C3-N12-C13-C14 151°  0.38
4          C1-O2-C3-C4 179°; O2-C3-C4-O5 137°; C3-C4-O5-C6 -65°; C4-O5-C6-C7 175°; C3-N12-C13-C14 -156°   0.56
5          C1-O2-C3-C4 180°; O2-C3-C4-O5 119°; C3-C4-O5-C6 171°; C4-O5-C6-C7 10°; C3-N12-C13-C14 116°     1.46

CO/C(COc1ccccc1)=N\CC1CCC1

conformer  shape                                                                                      relative energy (kcal/mol)
1          C1-O2-C3-C4 21°; O2-C3-C4-O5 54°; C3-C4-O5-C6 73°; C4-O5-C6-C7 179°; C3-N12-C13-C14 -89°   0.00
2          C1-O2-C3-C4 0°; O2-C3-C4-O5 54°; C3-C4-O5-C6 69°; C4-O5-C6-C7 3°; C3-N12-C13-C14 177°      0.99
3          C1-O2-C3-C4 -4°; O2-C3-C4-O5 57°; C3-C4-O5-C6 72°; C4-O5-C6-C7 -178°; C3-N12-C13-C14 108°  1.09

CO/C(COc1ccccc1)=N\CCl

conformer  shape                                                                                     relative energy (kcal/mol)
1          C1-O2-C3-C4 0°; O2-C3-C4-O5 50°; C3-C4-O5-C6 70°; C4-O5-C6-C7 179°; C3-N12-C13-Cl14 -80°  0.00
2          C1-O2-C3-C4 5°; O2-C3-C4-O5 51°; C3-C4-O5-C6 73°; C4-O5-C6-C7 -1°; C3-N12-C13-Cl14 76°    0.01
3          C1-O2-C3-C4 -1°; O2-C3-C4-O5 54°; C3-C4-O5-C6 71°; C4-O5-C6-C7 3°; C3-N12-C13-Cl14 -179°  0.33

CO/C(COc1ccccc1)=N/COC(F)(F)F

conformer  shape                                                                                         relative energy (kcal/mol)
1          C1-O2-C3-C4 176°; O2-C3-C4-O5 145°; C3-C4-O5-C6 -68°; C4-O5-C6-C7 177°; C3-N12-C13-O14 -162°  0.00
2          C1-O2-C3-C4 -177°; O2-C3-C4-O5 -145°; C3-C4-O5-C6 68°; C4-O5-C6-C7 3°; C3-N12-C13-O14 161°    0.38
3          C1-O2-C3-C4 -178°; O2-C3-C4-O5 -142°; C3-C4-O5-C6 68°; C4-O5-C6-C7 3°; C3-N12-C13-O14 155°    0.46
4          C1-O2-C3-C4 -178°; O2-C3-C4-O5 -139°; C3-C4-O5-C6 68°; C4-O5-C6-C7 -178°; C3-N12-C13-O14 48°  0.93
5          C1-O2-C3-C4 177°; O2-C3-C4-O5 127°; C3-C4-O5-C6 174°; C4-O5-C6-C7 2°; C3-N12-C13-O14 -150°    1.25

CO/C(CP(C)C)=N/CC(C)(C)C

conformer  shape                                                                                          relative energy (kcal/mol)
1          C1-O2-C3-C4 -179°; O2-C3-C4-P5 80°; C3-C4-P5-C6 -60°; C3-N8-C9-C10 177°; N8-C9-C10-C11 60°     0.00
2          C1-O2-C3-C4 -178°; O2-C3-C4-P5 94°; C3-C4-P5-C6 -174°; C3-N8-C9-C10 178°; N8-C9-C10-C11 -179°  0.04
3          C1-O2-C3-C4 178°; O2-C3-C4-P5 -71°; C3-C4-P5-C6 -171°; C3-N8-C9-C10 -163°; N8-C9-C10-C11 -59°  0.95
4          C1-O2-C3-C4 177°; O2-C3-C4-P5 -78°; C3-C4-P5-C6 -175°; C3-N8-C9-C10 117°; N8-C9-C10-C11 177°   0.96